Reaction enthalpies from bond strengths, computed (isolated molecules, 298.15 K, bond dissociation enthalpies in kcal/mol, ±0.4 kcal/mol)

NCC(=O)OCBr + [H][H] → OCBr + NCC=O
Broken: O-C in NCC(=O)OCBr 95.9, H-H in [H][H] 104.1
Formed: O-H in OCBr 105.0, C-H in NCC=O 88.9
ΔH = 200.0 - 193.9 = 6.1 kcal/mol